**Isomers (calculated, isolated molecules, 298.15 K)**

C6H12O3Si (±0.009 eV)

| isomer | enthalpy above the lowest of these (eV) |
| --- | --- |
| C[Si](C)(C)[C@H]1O[C@@H]1C(=O)O | 0.000 |
| C[Si](C)(C)[C@H]1O[C@H]1C(=O)O | 0.081 |

C11H21NO (±0.01 eV)

| isomer | enthalpy above the lowest of these (eV) |
| --- | --- |
| C[C@H](CN(C)C)[C@@H]1CC[C@H](C=O)C1 | 0.000 |
| C[C@H](CN(C)C)[C@H]1CC[C@H](C=O)C1 | 0.011 |
| C[C@H](CN(C)C)[C@@H]1CC[C@@H](C=O)C1 | 0.016 |
| C[C@H](CN(C)C)[C@H]1CC[C@@H](C=O)C1 | 0.016 |

C16H20O (±0.012 eV)

| isomer | enthalpy above the lowest of these (eV) |
| --- | --- |
| CC(=O)C[C@H]1CCC=C[C@@H]1Cc1ccccc1 | 0.000 |
| CC(=O)C[C@H]1CCC=C[C@H]1Cc1ccccc1 | 0.051 |

C8H9NO2S (±0.01 eV)

| isomer | enthalpy above the lowest of these (eV) |
| --- | --- |
| NCC(=O)/C=C(\O)c1cccs1 | 0.000 |
| NCC(=O)/C=C(/O)c1cccs1 | 0.565 |

C13H12BrN5O2S2 (±0.014 eV)

| isomer | enthalpy above the lowest of these (eV) |
| --- | --- |
| O=C(c1cn[nH]n1)N(/C=N\O)[C@]1(Br)CCSc2cccc(S)c21 | 0.000 |
| O=C(c1cn[nH]n1)N(/C=N/O)[C@]1(Br)CCSc2cccc(S)c21 | 0.111 |

C13H15F (±0.01 eV)

| isomer | enthalpy above the lowest of these (eV) |
| --- | --- |
| CC/C(=C/c1ccc(F)cc1)C1CC1 | 0.000 |
| CC/C(=C\c1ccc(F)cc1)C1CC1 | 0.015 |

C5H7ClF2 (±0.008 eV)

| isomer | enthalpy above the lowest of these (eV) |
| --- | --- |
| FC(F)/C=C/CCCl | 0.000 |
| FC(F)/C=C\CCCl | 0.076 |

C7H8F2N2O2 (±0.02 eV)

| isomer | enthalpy above the lowest of these (eV) |
| --- | --- |
| Cc1nc(O)cn1C(=O)CC(F)F | 0.000 |
| COc1cc(C(F)F)nc(OC)n1 | 0.555 |